## Geometry, calculated (isolated molecules, Å, at the energy minimum)

16
C6H5NO4
H 0.7159 1.6149 0.0669
C 1.7858 -0.2030 1.7347
H 2.7818 -1.1188 3.0098
C -0.0992 -1.4542 0.4451
O 2.3861 0.8320 1.8977
C -0.9927 -1.0175 -0.5490
C -1.2985 1.3027 -1.6901
O -0.9293 2.4497 -1.7689
C 0.6937 -0.3679 0.7817
N 0.3076 0.6948 0.0290
O 2.0528 -1.3314 2.4141
H -2.6131 1.5118 -2.9889
H -0.0249 -2.4353 0.8789
O -2.2970 0.7911 -2.4301
H -1.7550 -1.5891 -1.0470
C -0.7141 0.3201 -0.7839
SMILES: O=C(O)c1ccc(C(=O)O)[nH]1

14
C5H5NO3
C -0.7259 1.5657 -0.2187
H 1.2131 3.2443 -0.5876
O -1.1342 -2.6362 0.4930
H -0.9090 -3.5629 0.6387
C -1.2034 0.2548 0.0198
O 1.6215 2.3838 -0.4780
O 1.1097 -2.5694 0.3645
C -0.1106 -0.5802 0.0969
N 1.0200 0.1884 -0.0899
H 1.9585 -0.1709 -0.0791
H -2.2276 -0.0545 0.1265
C 0.6506 1.4697 -0.2774
C 0.0413 -1.9984 0.3247
H -1.3040 2.4655 -0.3333
SMILES: O=C(O)c1ccc(O)[nH]1

14
C4H3N3O4
H -0.4195 -0.4384 -2.4925
H -1.9725 -1.5528 -0.5262
O 2.3791 1.8320 -0.5050
C -0.6180 -0.4409 0.7780
C 0.6139 0.4429 -0.7808
N -1.0376 -0.7119 2.1171
O 1.7946 1.2661 -2.5286
C -1.1307 -0.8943 -0.4177
O -1.9965 -1.4517 2.2619
C -0.3319 -0.3215 -1.4283
N 0.4423 0.3725 0.5605
N 1.6739 1.2390 -1.3152
H 0.9988 0.8349 1.2618
O -0.3958 -0.1760 3.0149
SMILES: O=[N+]([O-])c1ccc([N+](=O)[O-])[nH]1